**Computed reaction enthalpies from bond strengths (isolated molecules, 298.15 K, bond dissociation enthalpies in kcal/mol, ±0.5 kcal/mol)**

COC(C)=NCC(C)C + ClCl -> COC(C)=NC(Cl)C(C)C + Cl
Broken: C-H in COC(C)=NCC(C)C 88.3, Cl-Cl in ClCl 57.8
Formed: C-Cl in COC(C)=NC(Cl)C(C)C 75.8, H-Cl in Cl 103.0
ΔH = 146.1 - 178.8 = -32.7 kcal/mol